Tautomeric equilibria, calculated (gas phase, 298.15 K, ±0.3 to 0.7 kcal/mol)

tautomer A: tautomer B | ΔH (A to B) (kcal/mol) | ΔG (A to B) (kcal/mol) | B at equilibrium (%)
- NC=C(O)c1ccccc1: NCC(=O)c1ccccc1 | -7.3 | -7.7 | >99
- N=CC(O)c1ccccc1: NCC(=O)c1ccccc1 | -8.9 | -9.7 | >99
- CC(O)=CC=NC=CO: CC(=O)CC=NCC=O | 2.5 | 0.3 | 39
- C=C(O)C=CNCC=O: CC(=O)CC=NCC=O | -8.5 | -10.1 | >99
- CC(=O)CC=NC=CO: CC(=O)CC=NCC=O | -0.5 | -1.5 | 93
- CC(=O)C=CNC=CO: CC(=O)CC=NCC=O | 3.0 | 2.3 | 2
- COC(N=C(O)c1ccccc1)C(F)(F)F: COC(NC(=O)c1ccccc1)C(F)(F)F | -11.2 | -11.9 | >99
- C=C(O)C=[O+][O-]: CC(=O)C=[O+][O-] | 0.0 | -1.3 | 90
- C#CC1C=C(O)N(CN)CC1: C#CC1CCN(CN)C(=O)C1 | -22.6 | -23.1 | >99
- OC(O)=CC1CCN=N1: O=C(O)CC1CCN=N1 | -21.5 | -22.0 | >99
- C=C(O)c1nc(C(C)=O)co1: CC(=O)c1coc(C(C)=O)n1 | -7.2 | -8.1 | >99
- C=C(O)c1coc(C(=C)O)n1: CC(=O)c1coc(C(C)=O)n1 | -17.9 | -19.4 | >99
- C=C(O)c1coc(C(C)=O)n1: CC(=O)c1coc(C(C)=O)n1 | -10.7 | -11.3 | >99
- COC(=O)c1cccc(C(O)=NCCl)c1: COC(=O)c1cccc(C(=O)NCCl)c1 | -12.1 | -12.3 | >99